**Effects of one substituent, computed (gas phase, 298.15 K, machine-learned potential, ±2 kJ/mol)**

Deprotonation enthalpy:

substituent                molecule                           product                               deprotonation enthalpy (kJ/mol)
4-(trifluoromethyl)phenyl  CS(=O)(=O)C(O)Cc1ccc(C(F)(F)F)cc1  CS(=O)(=O)C([O-])Cc1ccc(C(F)(F)F)cc1  1415.7
trifluoromethyl            CS(=O)(=O)C(O)CC(F)(F)F            CS(=O)(=O)C([O-])CC(F)(F)F            1418.8
acetyl                     CC(=O)CC(O)S(C)(=O)=O              CC(=O)CC([O-])S(C)(=O)=O              1430.5
propargyl                  C#CCCC(O)S(C)(=O)=O                C#CCCC([O-])S(C)(=O)=O                1437.8
propynyl                   CC#CCC(O)S(C)(=O)=O                CC#CCC([O-])S(C)(=O)=O                1445.5
tert-butyl                 CC(C)(C)CC(O)S(C)(=O)=O            CC(C)(C)CC([O-])S(C)(=O)=O            1447.7
H                          CC(O)S(C)(=O)=O                    CC([O-])S(C)(=O)=O                    1458.6

substituent      molecule                               product                                   deprotonation enthalpy (kJ/mol)
4-nitrophenyl    O=C(O)C(Cc1ccc([N+](=O)[O-])cc1)C(F)F  O=C([O-])C(Cc1ccc([N+](=O)[O-])cc1)C(F)F  1357.0
acetamido        CC(=O)NCC(C(=O)O)C(F)F                 CC(=O)NCC(C(=O)[O-])C(F)F                 1358.1
4-cyanophenyl    N#Cc1ccc(CC(C(=O)O)C(F)F)cc1           N#Cc1ccc(CC(C(=O)[O-])C(F)F)cc1           1358.9
phenoxy          O=C(O)C(COc1ccccc1)C(F)F               O=C([O-])C(COc1ccccc1)C(F)F               1374.3
4-chlorophenyl   O=C(O)C(Cc1ccc(Cl)cc1)C(F)F            O=C([O-])C(Cc1ccc(Cl)cc1)C(F)F            1375.5
acetyl           CC(=O)CC(C(=O)O)C(F)F                  CC(=O)CC(C(=O)[O-])C(F)F                  1379.6
methoxycarbonyl  COC(=O)CC(C(=O)O)C(F)F                 COC(=O)CC(C(=O)[O-])C(F)F                 1385.1
trimethylsilyl   C[Si](C)(C)CC(C(=O)O)C(F)F             C[Si](C)(C)CC(C(=O)[O-])C(F)F             1387.2
H                CC(C(=O)O)C(F)F                        CC(C(=O)[O-])C(F)F                        1403.2

Proton affinity:

substituent  molecule                  product                       proton affinity (kJ/mol)
nitro        O=[N+]([O-])C1CCN(Br)CC1  O=[N+]([O-])C1CC[NH+](Br)CC1  878.1
cyano        N#CC1CCN(Br)CC1           N#CC1CC[NH+](Br)CC1           879.3
fluoro       FC1CCN(Br)CC1             FC1CC[NH+](Br)CC1             893.5
chloro       ClC1CCN(Br)CC1            ClC1CC[NH+](Br)CC1            893.9
acetoxy      CC(=O)OC1CCN(Br)CC1       CC(=O)OC1CC[NH+](Br)CC1       907.8
H            BrN1CCCCC1                Br[NH+]1CCCCC1                908.3
methyl       CC1CCN(Br)CC1             CC1CC[NH+](Br)CC1             911.0
carboxy      O=C(O)C1CCN(Br)CC1        O=C(O)C1CC[NH+](Br)CC1        911.4
hydroxy      OC1CCN(Br)CC1             OC1CC[NH+](Br)CC1             912.5
methoxy      COC1CCN(Br)CC1            COC1CC[NH+](Br)CC1            916.2
acetyl       CC(=O)C1CCN(Br)CC1        CC(=O)C1CC[NH+](Br)CC1        923.9
carbamoyl    NC(=O)C1CCN(Br)CC1        NC(=O)C1CC[NH+](Br)CC1        943.5